# Calculated reaction energies (isolated molecules, 298.15 K, ±0.6 kcal/mol)

| reaction | reaction enthalpy (kcal/mol) | Gibbs energy of reaction (kcal/mol) |
| --- | --- | --- |
| NC1CCCCCO1 + chlorine (ClCl) -> NC1CCCC(Cl)CO1 + hydrogen chloride (Cl) | -31.5 | -31.1 |
| CC(C)CC=CCBr + chlorine (ClCl) -> CC(C)C(Cl)C=CCBr + hydrogen chloride (Cl) | -30.2 | -29.5 |
| C1CC2SCCC2S1 + chlorine (ClCl) -> ClC1CSC2CCSC12 + hydrogen chloride (Cl) | -30.3 | -30.1 |
| CSSCCCl -> C=CSSC + hydrogen chloride (Cl) | 15.0 | 4.4 |
| CC(O)=CCl + hydrogen bromide (Br) -> CC(O)C(Cl)Br | -8.1 | 2.7 |
| C=COC(C=C)B(O)O + 1,3-butadiene (C=CC=C) -> C=CC(OC1CC=CCC1)B(O)O | -38.7 | -24.1 |
| NCCOCC1CC1 + methane (C) -> CCOCC1CC1 + methylamine (CN) | 5.2 | 3.1 |
| C=C(C)C(C)(N)C#N + water (O) -> CC(C)(O)C(C)(N)C#N | -15.6 | -3.5 |